**Proton affinities (calculated, isolated molecules, 298.15 K, machine-learned potential, ±0.5 kcal/mol)**

**CP(C)c1noc(C(F)(F)F)c1C(F)(F)F**

ion formed: atom; proton affinity (kcal/mol)
- C[PH+](C)c1noc(C(F)(F)F)c1C(F)(F)F: P; 212.1
- CP(C)c1[nH+]oc(C(F)(F)F)c1C(F)(F)F: N; 196.1

**NCC1CN1**

- NCC1C[NH2+]1: N; 228.3
- [NH3+]CC1CN1: N; 224.5

**CCCOP(=O)(O)OP(=O)(O)O**

- CCCOP(O)(=[OH+])OP(=O)(O)O: O; 206.4
- CCCOP(=O)(O)OP(O)(O)=[OH+]: O; 204.1
- CCCOP(=O)(O)[OH+]P(=O)(O)O: O; 168.9

**C1CNCCC2SCC2C1**

- C1C[NH2+]CCC2SCC2C1: N; 227.3
- C1CNCCC2[SH+]CC2C1: S; 209.5

**O=Cc1cccnc1[N+](=O)[O-]**

- O=Cc1ccc[nH+]c1[N+](=O)[O-]: N; 202.9
- O=[N+]([O-])c1ncccc1C=[OH+]: O; 194.1

**C#CCOC(=O)NCBr**

- C#CCOC(=[OH+])NCBr: O; 200.7
- C#CC[OH+]C(=O)NCBr: O; 173.5